Computed proton affinities (gas phase, 298.15 K, machine-learned potential, ±2 kJ/mol)

**CC(=O)OCOC(=O)C(N)S(C)(=O)=O**

| ion formed | atom | proton affinity (kJ/mol) |
| --- | --- | --- |
| CC(=O)OCOC(=O)C([NH3+])S(C)(=O)=O | N | 887.7 |
| CC(=O)OCOC(=O)C(N)S(C)(=O)=[OH+] | O | 862.7 |
| CC(=[OH+])OCOC(=O)C(N)S(C)(=O)=O | O | 853.3 |
| CC(=O)OCOC(=[OH+])C(N)S(C)(=O)=O | O | 836.3 |
| CC(=O)[OH+]COC(=O)C(N)S(C)(=O)=O | O | 792.4 |

**OCNCCc1ccccc1**

| ion formed | atom | proton affinity (kJ/mol) |
| --- | --- | --- |
| OC[NH2+]CCc1ccccc1 | N | 942.1 |

**OB(O)N1CCCCCC1**

| ion formed | atom | proton affinity (kJ/mol) |
| --- | --- | --- |
| OB(O)[NH+]1CCCCCC1 | N | 913.6 |
| OB([OH2+])N1CCCCCC1 | O | 778.1 |